## Computed bonds broken and formed (isolated molecules, 298.15 K, bond dissociation enthalpies in kcal/mol, from a machine-learned potential, ±0.5 kcal/mol)

NCCCCCCCl + CCl -> CCCCCCCCl + NCl; broken C-N in NCCCCCCCl 85.4, C-Cl in CCl 83.6; formed C-C in CCCCCCCCl 89.6, N-Cl in NCl 61.3; ΔH 169.0 - 150.9 = 18.1 kcal/mol

O=C(O)c1cccnc1 + F -> O=C(O)c1cccnc1F + [H][H]; broken C-H in O=C(O)c1cccnc1 108.3, F-H in F 136.3; formed C-F in O=C(O)c1cccnc1F 123.7, H-H in [H][H] 104.1; ΔH 244.6 - 227.8 = 16.8 kcal/mol